Calculated acidities (isolated molecules, 298.15 K, ±0.5 kcal/mol)

**CNC(=O)C(N)OC(F)(F)F**

ion formed	atom	deprotonation enthalpy (kcal/mol)
C[N-]C(=O)C(N)OC(F)(F)F	N	349.3
CNC(=O)[C-](N)OC(F)(F)F	C	367.4

**CSN1CC(C)CC1=O**

ion formed	atom	deprotonation enthalpy (kcal/mol)
CSN1CC(C)[CH-]C1=O	C	367.8